Conformers, computed (isolated molecules, atoms numbered as in the SMILES, hydrogens last, from a machine-learned potential, ±0.4 kJ/mol)

COc1cc(NC(C)=O)ccc1S[C@@H]1CNCNC[C@@H]2CCC[C@H]21:

conformer: shape, relative energy (kJ/mol)
1: C1-O2-C3-C4 -1°; C4-C5-N6-C7 4°; C5-N6-C7-C8 178°; C11-C12-S13-C14 91°; C12-S13-C14-C15 71°, 0.0
2: C1-O2-C3-C4 93°; C4-C5-N6-C7 0°; C5-N6-C7-C8 177°; C11-C12-S13-C14 113°; C12-S13-C14-C15 -68°, 3.4
3: C1-O2-C3-C4 92°; C4-C5-N6-C7 -2°; C5-N6-C7-C8 178°; C11-C12-S13-C14 117°; C12-S13-C14-C15 -73°, 6.4
4: C1-O2-C3-C4 -1°; C4-C5-N6-C7 -1°; C5-N6-C7-C8 -179°; C11-C12-S13-C14 12°; C12-S13-C14-C15 65°, 6.6
5: C1-O2-C3-C4 -4°; C4-C5-N6-C7 1°; C5-N6-C7-C8 177°; C11-C12-S13-C14 -121°; C12-S13-C14-C15 -125°, 11.1

COc1cc(NC(C)=O)ccc1S[C@@H]1CNCNC[C@H]2CCC[C@H]21:

1: C1-O2-C3-C4 2°; C4-C5-N6-C7 -1°; C5-N6-C7-C8 -179°; C11-C12-S13-C14 115°; C12-S13-C14-C15 -67°, 0.0
2: C1-O2-C3-C4 3°; C4-C5-N6-C7 -1°; C5-N6-C7-C8 -177°; C11-C12-S13-C14 117°; C12-S13-C14-C15 -73°, 4.4
3: C1-O2-C3-C4 2°; C4-C5-N6-C7 4°; C5-N6-C7-C8 176°; C11-C12-S13-C14 115°; C12-S13-C14-C15 -74°, 4.8
4: C1-O2-C3-C4 -1°; C4-C5-N6-C7 -1°; C5-N6-C7-C8 -178°; C11-C12-S13-C14 -124°; C12-S13-C14-C15 -151°, 5.7
5: C1-O2-C3-C4 -1°; C4-C5-N6-C7 0°; C5-N6-C7-C8 -178°; C11-C12-S13-C14 117°; C12-S13-C14-C15 -81°, 7.2

COc1cc(NCOC(F)(F)F)ccc1NO:

1: C1-O2-C3-C4 -2°; C4-C5-N6-C7 8°; C5-N6-C7-O8 68°; N6-C7-O8-C9 -161°; C7-O8-C9-F10 64°, 0.0
2: C1-O2-C3-C4 0°; C4-C5-N6-C7 7°; C5-N6-C7-O8 68°; N6-C7-O8-C9 -160°; C7-O8-C9-F10 65°, 0.3
3: C1-O2-C3-C4 2°; C4-C5-N6-C7 -178°; C5-N6-C7-O8 65°; N6-C7-O8-C9 88°; C7-O8-C9-F10 66°, 0.3
4: C1-O2-C3-C4 1°; C4-C5-N6-C7 174°; C5-N6-C7-O8 -68°; N6-C7-O8-C9 166°; C7-O8-C9-F10 56°, 2.5

COc1cc(NN)cnn1:

1: C1-O2-C3-C4 179°; C4-C5-N6-N7 18°; C5-N6-N7-H16 38°, 0.0
2: C1-O2-C3-C4 -180°; C4-C5-N6-N7 -17°; C5-N6-N7-H16 -96°, 3.5
3: C1-O2-C3-C4 -179°; C4-C5-N6-N7 -160°; C5-N6-N7-H16 38°, 5.4
4: C1-O2-C3-C4 180°; C4-C5-N6-N7 -160°; C5-N6-N7-H16 -144°, 7.3

18
COc1cc(NN)cnn1 conformer 1, 0.0 kJ/mol
C -2.545 2.132 -0.566
O -1.717 1.030 -0.943
C -0.768 0.675 -0.063
C 0.029 -0.420 -0.432
C 0.998 -0.795 0.467
N 1.839 -1.869 0.296
N 2.025 -2.447 -0.969
C 1.085 -0.030 1.657
N 0.306 0.988 1.931
N -0.650 1.359 1.057
H -3.244 2.252 -1.386
H -3.070 1.917 0.361
H -1.950 3.032 -0.431
H -0.149 -0.920 -1.371
H 2.692 -1.844 0.827
H 2.049 -1.727 -1.684
H 1.244 -3.059 -1.163
H 1.825 -0.271 2.410

18
COc1cc(NN)cnn1 conformer 2, 3.5 kJ/mol
C -2.869 -1.661 -0.955
O -1.795 -0.760 -1.222
C -0.950 -0.527 -0.205
C 0.103 0.359 -0.473
C 0.963 0.602 0.568
N 2.024 1.486 0.511
N 2.444 1.884 -0.771
C 0.698 -0.070 1.784
N -0.309 -0.895 1.958
N -1.161 -1.136 0.947
H -3.495 -1.286 -0.149
H -2.490 -2.641 -0.677
H -3.428 -1.715 -1.883
H 0.216 0.817 -1.441
H 2.757 1.294 1.177
H 3.224 1.322 -1.088
H 2.730 2.850 -0.729
H 1.337 0.078 2.646

18
COc1cc(NN)cnn1 conformer 3, 5.4 kJ/mol
C 1.596 -2.993 0.993
O 0.675 -2.387 0.085
C 0.444 -1.076 0.258
C -0.468 -0.486 -0.617
C -0.714 0.859 -0.443
N -1.638 1.531 -1.214
N -1.607 2.931 -1.339
C -0.006 1.494 0.602
N 0.849 0.867 1.387
N 1.086 -0.438 1.224
H 2.576 -2.531 0.915
H 1.637 -4.036 0.696
H 1.244 -2.898 2.017
H -0.952 -1.078 -1.380
H -1.873 1.088 -2.085
H -0.651 3.266 -1.380
H -2.057 3.342 -0.534
H -0.140 2.544 0.815

18
COc1cc(NN)cnn1 conformer 4, 7.3 kJ/mol
C -0.029 1.661 3.161
O -0.036 0.418 2.459
C -0.068 0.496 1.118
C -0.070 -0.719 0.426
C -0.107 -0.647 -0.947
N -0.181 -1.789 -1.724
N 0.205 -1.669 -3.072
C -0.127 0.647 -1.514
N -0.118 1.750 -0.792
N -0.090 1.687 0.548
H 0.843 2.252 2.890
H -0.001 1.392 4.211
H -0.924 2.236 2.934
H -0.049 -1.653 0.970
H 0.123 -2.627 -1.251
H -0.391 -2.260 -3.631
H 1.168 -1.953 -3.202
H -0.148 0.776 -2.583

COc1cc(NN)n(C#N)c1/N=C(/NN)c1nn[nH]n1:

1: C1-O2-C3-C4 38°; C4-C5-N6-N7 113°; C5-N6-N7-H26 -28°; N8-C11-N12-C13 147°; N12-C13-N14-N15 -12°, 0.0
2: C1-O2-C3-C4 -44°; C4-C5-N6-N7 -21°; C5-N6-N7-H26 -34°; N8-C11-N12-C13 -147°; N12-C13-N14-N15 13°, 1.5
3: C1-O2-C3-C4 166°; C4-C5-N6-N7 114°; C5-N6-N7-H26 91°; N8-C11-N12-C13 52°; N12-C13-N14-N15 15°, 3.7
4: C1-O2-C3-C4 167°; C4-C5-N6-N7 -112°; C5-N6-N7-H26 -89°; N8-C11-N12-C13 65°; N12-C13-N14-N15 12°, 4.4
5: C1-O2-C3-C4 63°; C4-C5-N6-N7 115°; C5-N6-N7-H26 149°; N8-C11-N12-C13 144°; N12-C13-N14-N15 -12°, 8.1